Conformers of CN(C)c1nnsc1NCc1ccc2cccnc2n1 (computed, isolated molecules, atoms numbered as in the SMILES, hydrogens last, machine-learned potential, ±0.004 eV)

| conformer | shape | ΔE (eV) |
| --- | --- | --- |
| 1 | C1-N2-C4-N5 -74°; S7-C8-N9-C10 36°; C8-N9-C10-C11 61°; N9-C10-C11-C12 -154° | 0.000 |
| 2 | C1-N2-C4-N5 104°; S7-C8-N9-C10 17°; C8-N9-C10-C11 165°; N9-C10-C11-C12 167° | 0.015 |
| 3 | C1-N2-C4-N5 -88°; S7-C8-N9-C10 -25°; C8-N9-C10-C11 73°; N9-C10-C11-C12 37° | 0.069 |
| 4 | C1-N2-C4-N5 10°; S7-C8-N9-C10 -125°; C8-N9-C10-C11 56°; N9-C10-C11-C12 -109° | 0.071 |
| 5 | C1-N2-C4-N5 -121°; S7-C8-N9-C10 -123°; C8-N9-C10-C11 58°; N9-C10-C11-C12 -103° | 0.073 |